**Geometry, computed (gas phase, Å, at the energy minimum)**

**C[Si@](CCl)(COC(F)(F)F)N1CCOCC[C@@H]1C(=O)O, C10H17ClF3NO4Si**

Rotational constants (GHz): 0.321, 0.229, 0.176

37
C[Si@](CCl)(COC(F)(F)F)N1CCOCC[C@@H]1C(=O)O C10H17ClF3NO4Si
N -0.727 0.237 -0.156
H -0.872 -0.540 1.773
H 2.438 0.414 0.347
H -0.864 -2.931 1.111
C 0.473 2.815 -0.914
C -0.423 -2.155 0.474
H -2.367 -0.904 -2.889
H 2.520 1.847 1.398
H 1.023 2.407 -1.761
H 0.640 -2.077 0.693
H 0.954 -1.268 -3.828
O 1.634 0.174 2.262
H -0.484 3.203 -1.263
C 1.901 1.000 1.093
O 0.091 -1.055 -3.452
C -0.945 -0.013 -1.570
Si 0.223 1.544 0.411
H -2.546 -2.818 -0.760
H -0.078 3.171 2.278
C -0.638 2.317 1.897
C -2.119 -0.957 -1.831
O -0.501 -2.545 -0.888
F 3.264 -1.304 1.928
Cl -2.260 2.923 1.428
C 2.704 -0.438 2.779
H -2.204 -0.968 0.728
H -1.187 0.937 -2.060
C -1.795 -2.419 -1.448
H -2.977 -0.581 -1.277
H 1.042 3.655 -0.515
H -1.783 -3.044 -2.337
C 0.333 -0.474 -2.262
H -0.780 1.621 2.720
F 3.665 0.419 3.142
C -1.119 -0.831 0.752
O 1.447 -0.256 -1.860
F 2.320 -1.109 3.854

**C[Si@](CF)(CB(O)O)[C@@H]1NCCc2nccc(C(F)(F)F)c21, C12H17BF4N2O2Si**

Rotational constants (GHz): 0.345, 0.206, 0.181

39
C[Si@](CF)(CB(O)O)[C@@H]1NCCc2nccc(C(F)(F)F)c21 C12H17BF4N2O2Si
C 1.465 -1.618 -1.181
C 0.268 -0.027 -2.486
N 0.014 1.803 -0.302
C -0.408 0.322 2.910
F 1.689 -1.848 1.182
B -0.470 1.878 3.192
H -0.826 -2.585 0.170
H 0.626 -0.006 3.074
H 2.091 -3.349 -2.293
H -3.316 -0.129 1.278
H 1.380 0.497 0.580
C 2.320 -1.983 0.004
H -2.671 1.447 0.842
F 2.756 -3.240 -0.056
H -2.764 0.148 -0.366
C 0.455 0.423 0.001
H 1.518 2.247 -1.679
C -0.187 1.391 -2.696
H -0.435 -2.673 1.889
H -0.910 3.222 4.503
Si -0.883 -0.271 1.216
C -1.054 -2.166 1.152
H -1.009 -0.195 3.661
O -0.917 2.265 4.425
H -1.277 1.467 -2.647
H 0.110 2.576 1.413
C 0.910 -1.993 -3.469
C -2.554 0.374 0.682
C 1.540 -2.422 -2.309
O -0.101 2.856 2.323
H 0.914 -2.608 -4.359
F 3.398 -1.190 0.062
H -0.999 1.827 -0.310
N 0.336 -0.798 -3.575
H 0.111 1.687 -3.701
C 0.429 2.276 -1.623
H 0.115 3.313 -1.733
F -2.390 -2.492 1.443
C 0.725 -0.426 -1.218

**C[Si@](CF)(CC(=O)NCCCc1ccnnn1)c1nnn[nH]1, C11H17FN8OSi**

Rotational constants (GHz): 0.409, 0.222, 0.168

39
C[Si@](CF)(CC(=O)NCCCc1ccnnn1)c1nnn[nH]1 C11H17FN8OSi
N -1.664 -3.789 -3.304
H -2.249 -1.702 -1.143
Si 0.988 -1.315 -1.693
H -1.279 3.281 2.800
N -1.542 0.114 2.038
N -2.491 -3.202 -2.508
C 0.593 0.484 -2.105
C 0.645 2.534 2.173
H 0.278 -1.773 0.665
N 1.325 0.148 1.939
C 1.645 1.433 2.520
C -2.413 1.939 0.817
C 1.209 -1.500 0.166
H 1.705 1.318 3.603
O 2.707 0.361 0.152
H 1.463 1.121 -1.958
H 0.614 2.663 1.089
C 1.821 -0.247 0.744
H 2.291 -1.748 -3.735
H -2.527 3.000 0.651
H 0.223 0.607 -3.124
N -1.780 -2.296 -1.823
N -2.131 -0.729 1.216
H 2.630 1.714 2.153
C -0.493 -2.342 -2.222
N -0.413 -3.282 -3.156
H -0.739 1.876 3.714
C -1.619 1.439 1.836
H 3.336 -1.328 -2.359
F -0.421 0.951 -1.233
C -0.782 2.315 2.716
H 1.914 -2.321 0.323
H 0.512 -0.333 2.289
H 2.625 -2.948 -2.496
H -3.615 1.278 -0.854
C -3.008 1.005 -0.003
H 1.024 3.465 2.597
C 2.452 -1.885 -2.666
N -2.834 -0.306 0.182

**C[Si@](CF)(CC(N)=O)c1nnc(S)c(F)n1, C7H10F2N4OSSi**

Rotational constants (GHz): 0.662, 0.253, 0.212

26
C[Si@](CF)(CC(N)=O)c1nnc(S)c(F)n1 C7H10F2N4OSSi
F -0.408 -4.031 -1.496
F 0.579 1.099 -2.914
C -0.073 2.323 1.683
S -3.218 -3.987 -0.653
H 0.766 3.067 -0.103
N -1.181 1.689 2.147
Si 1.007 0.647 -0.298
H -1.678 1.047 1.550
C 0.138 2.227 0.191
H 2.776 -0.810 0.610
O 0.708 2.911 2.411
H 2.396 1.581 -2.167
C -2.065 -2.685 -0.526
H -1.299 1.639 3.142
N -2.414 -1.527 0.001
C -0.741 -2.860 -0.983
H 3.187 0.901 0.811
H 2.017 0.155 1.888
H -4.197 -3.253 -0.108
C -0.268 -0.756 -0.375
N -1.499 -0.546 0.073
C 1.650 0.790 -2.063
N 0.152 -1.936 -0.917
H 2.093 -0.144 -2.411
C 2.377 0.173 0.859
H -0.806 2.285 -0.354

**C[Si@](CF)(c1nnc[nH]1)[C@@H](S)NO, C5H11FN4OSSi**

Rotational constants (GHz): 0.878, 0.492, 0.389

24
C[Si@](CF)(c1nnc[nH]1)[C@@H](S)NO C5H11FN4OSSi
C 2.004 0.735 0.970
H -2.977 1.407 0.506
H 1.266 1.893 -1.973
H -0.975 2.941 -1.260
N -0.894 -1.953 -0.641
H -2.129 -0.470 -1.077
C -0.952 1.470 0.611
S -0.863 3.216 0.046
N 0.540 -2.224 0.977
H -0.827 1.541 1.695
F 1.847 0.044 2.194
H 1.215 -2.007 1.691
C 0.917 0.865 -1.872
N -2.195 0.779 0.355
H 0.048 -4.288 1.326
H 2.166 1.787 1.210
N -0.993 -3.254 -0.203
H 0.052 0.723 -2.517
O -2.254 0.496 -1.050
C 0.030 -1.337 0.073
Si 0.477 0.473 -0.116
H 2.912 0.353 0.502
H 1.711 0.198 -2.210
C -0.126 -3.388 0.765

**C[Si@](CN(O)C(=O)O)(c1nsnc1F)[C@@H](Cl)C(F)(F)F, C7H8ClF4N3O3SSi**

Rotational constants (GHz): 0.398, 0.219, 0.183

28
C[Si@](CN(O)C(=O)O)(c1nsnc1F)[C@@H](Cl)C(F)(F)F C7H8ClF4N3O3SSi
C -1.158 0.266 3.027
Si -0.707 -0.337 0.212
F -1.562 1.137 3.951
H -2.617 -1.865 0.281
C -1.026 0.674 -1.362
N 1.765 -1.642 0.001
Cl -3.006 1.190 1.294
O -0.151 -1.086 -2.641
F -1.844 -0.862 3.211
S 3.372 -1.402 0.101
N -0.101 0.304 -2.424
C 2.120 0.493 0.658
H -2.041 0.528 -1.730
H -0.900 1.739 -1.176
O 1.261 2.059 -2.086
C 1.168 0.787 -2.507
H -1.245 -2.525 1.179
H 0.765 -1.290 -2.905
O 2.095 0.141 -2.957
C 1.157 -0.503 0.333
F 0.135 -0.003 3.269
N 3.375 0.154 0.577
H -1.242 -2.566 -0.592
F 1.779 1.719 1.028
H 2.176 2.321 -2.239
C -1.533 -1.983 0.280
H -0.744 1.747 1.596
C -1.292 0.805 1.622